# Computed geometry (gas phase, Å, at the energy minimum)

23
C6H12N2O2Si
C 2.5931 0.8454 1.4262
H -0.3351 0.6821 2.7998
C -1.3068 -0.1026 -1.6242
H 3.4299 0.4444 0.8528
H 2.7239 0.5381 2.4644
H -1.4354 -0.5358 -0.6365
H 1.7254 1.4114 -1.3888
C 0.8740 0.8368 -1.0306
H 1.0325 -1.9783 1.8339
C -0.1055 0.6449 -1.9351
N -2.2085 -0.2540 -2.5234
H -1.4158 0.6033 1.4138
H 2.6536 1.9339 1.3910
O -4.3873 -0.7445 -2.5539
H -0.0229 -2.0348 0.4254
O -3.1523 -1.8660 -1.1663
H 1.7257 -2.0554 0.2150
N -3.3389 -1.0186 -2.0215
C 0.9147 -1.6292 0.8065
Si 0.9646 0.2357 0.7558
H -0.0431 1.0370 -2.9429
C -0.4412 0.9586 1.7493
H -0.4444 2.0473 1.6895

Structure: C[Si](C)(C)/C=C\C=N\[N+](=O)[O-]

31
C12H16FNSi
H 2.1884 1.3623 3.9316
C -0.4757 -3.3033 -1.6045
C -0.3034 -0.6415 -0.5095
C 1.4828 3.5953 0.6702
N -0.4048 -0.8444 -1.7682
C -0.8643 -2.1034 -2.2044
C -2.1950 -3.3431 -3.7981
H 0.6336 3.8418 0.0317
H -0.6725 2.5576 3.8943
H 1.8748 4.5295 1.0753
C -0.9444 -4.5188 -2.0894
C -0.3502 3.2302 3.0985
H 3.2586 1.5866 2.5481
C 0.2101 0.6159 0.0114
C 0.3325 0.8601 1.3287
H 0.4931 1.3497 -0.7350
H 2.2588 3.1533 0.0441
H -1.9760 -1.2041 -3.7903
H -0.6068 -1.3936 0.2267
H -2.8591 -3.3876 -4.6482
H 0.0211 0.0592 1.9997
H -0.6454 -5.4570 -1.6464
C 2.4620 2.0503 3.1304
F -2.2639 -5.6863 -3.6411
H -1.2242 3.4794 2.4964
H 0.2185 -3.2895 -0.7759
Si 0.9878 2.4495 2.0559
H 2.8644 2.9537 3.5912
C -1.8046 -4.5135 -3.1711
H 0.0098 4.1484 3.5655
C -1.7058 -2.1370 -3.3175

Structure: C[Si](C)(C)/C=C/C=N/c1ccc(F)cc1

31
C12H16FNSi
H 2.2452 -3.1174 -1.2697
C 0.1269 0.1930 -0.5741
C -4.1202 2.8344 -0.8551
H -2.7683 4.0718 0.2413
H 1.9651 0.6549 -1.3846
H -5.3742 1.4253 -1.8568
H 1.3724 -1.1765 2.4612
C -4.5089 1.5592 -1.2252
C -2.2910 1.9714 0.4082
H 3.0761 -1.5869 2.6478
N -1.9709 -0.4540 0.5488
C 2.3774 -0.9458 2.1073
C -0.7249 -0.6128 0.2999
H 4.4395 -0.9421 -1.3244
F -4.8356 3.8853 -1.2946
H -4.0706 -0.5333 -1.0093
C 2.1415 -2.9614 -0.1952
C -3.7782 0.4755 -0.7562
H -0.2595 -1.4764 0.7690
H -0.3696 0.9507 -1.1688
C -2.6529 0.6738 0.0443
H 2.8192 -3.6520 0.3100
H -1.4388 2.1227 1.0561
C -3.0291 3.0620 -0.0384
C 1.4574 0.0055 -0.6739
Si 2.5553 -1.1988 0.2651
H 5.0156 -1.4773 0.2532
H 4.5755 0.2108 0.0028
C 4.3077 -0.8165 -0.2488
H 2.5949 0.0882 2.3775
H 1.1231 -3.2335 0.0827

Structure: C[Si](C)(C)/C=C\C=N/c1ccc(F)cc1

31
C12H16FNSi
H 1.2091 -4.8016 0.9273
N 0.5272 1.7969 1.2826
H -1.3042 -3.0846 1.0778
H 0.0371 0.1833 0.0811
C 0.6174 0.5720 0.9227
H -1.9961 1.1878 0.5038
H 2.3627 -2.2042 1.8742
H 2.0705 0.0938 2.4288
H -3.5444 2.7304 -0.6903
F -2.9656 5.1562 -1.3477
C 1.6545 -1.6408 1.2706
Si 0.8109 -2.5911 -0.1125
H 1.0543 -4.9537 -0.8218
C 1.4681 -4.3352 -0.0244
C -0.3930 2.6171 0.5990
C -1.6716 2.1848 0.2394
H 2.3132 -1.7937 -1.9117
H 2.5547 -4.3515 -0.1192
C -1.0432 -2.6186 0.1270
C 1.5121 -0.3446 1.6092
H 0.9689 4.2619 0.6290
H -1.5180 -3.1938 -0.6698
C -0.0114 3.9302 0.3195
H -0.5847 5.8008 -0.5932
H 0.8201 -2.4556 -2.5785
C -2.5472 3.0417 -0.4174
C 1.2328 -1.8454 -1.7731
C -0.8695 4.7874 -0.3537
C -2.1239 4.3242 -0.7109
H -1.4767 -1.6182 0.1173
H 0.8362 -0.8359 -1.8851

Structure: C[Si](C)(C)/C=C\C=N\c1ccc(F)cc1

33
C12H16N2O2Si
H 4.7529 -2.6563 2.3774
C -4.0678 1.9655 -1.9443
Si -2.3195 1.6741 -2.5295
H -4.1089 2.7749 -1.2140
H -0.5627 -0.6683 -1.7049
N 0.9329 -1.2882 0.3107
H -4.4810 1.0712 -1.4772
C 0.2592 -0.2033 0.2330
C -0.5590 0.0921 -0.9322
C 2.9709 -2.0240 1.3422
H -2.2414 3.5378 -4.1544
C 3.1916 -2.0727 3.7164
C 1.8958 -1.6110 3.8841
H 0.1137 -0.9989 2.8634
H -4.7153 2.2386 -2.7788
C -1.2628 1.2321 -1.0521
H 1.5013 -1.4788 4.8792
C -2.2631 0.2675 -3.7521
C 3.7439 -2.2849 2.4605
C 1.6721 -1.5266 1.4803
H 3.3599 -2.1926 0.3489
H 0.2847 0.5512 1.0266
H -1.2429 0.0648 -4.0804
O 5.1373 -2.7733 4.7297
H -2.6684 -0.6498 -3.3233
C 1.1351 -1.3361 2.7571
C -1.6409 3.2356 -3.2950
H -0.6150 3.0928 -3.6354
H -1.1906 1.9338 -0.2209
H -2.8534 0.5091 -4.6372
N 3.9992 -2.3621 4.9039
H -1.6455 4.0596 -2.5803
O 3.4877 -2.1738 5.9985

Structure: C[Si](C)(C)/C=C/C=N/c1ccc([N+](=O)[O-])cc1